Calculated bond lengths and angles (isolated molecules, atoms numbered as in the SMILES, hydrogens last)

C#C[C@@H]1CCCC[C@@H]1c1ccccc1

| bond | length (Å) |
| --- | --- |
| C1#C2 | 1.206 |
| C2-C3 | 1.465 |
| C3-C4 | 1.537 |
| C4-C5 | 1.524 |
| C5-C6 | 1.525 |
| C6-C7 | 1.526 |
| C7-C8 | 1.527 |
| C8-C9 | 1.509 |
| C9:C10 | 1.396 |
| C10:C11 | 1.390 |
| C11:C12 | 1.390 |
| C12:C13 | 1.390 |
| C13:C14 | 1.391 |
| C8-C3 | 1.549 |
| C14:C9 | 1.395 |

| angle | value (degrees) |
| --- | --- |
| C1-C2-C3 | 178.9 |
| C2-C3-C4 | 110.8 |
| C2-C3-C8 | 111.7 |
| C4-C3-C8 | 109.7 |
| C3-C4-C5 | 111.6 |
| C4-C5-C6 | 111.1 |
| C5-C6-C7 | 111.2 |
| C6-C7-C8 | 110.8 |
| C7-C8-C9 | 114.6 |
| C7-C8-C3 | 110.3 |
| C9-C8-C3 | 111.8 |
| C8-C9-C10 | 119.2 |
| C8-C9-C14 | 122.4 |
| C10-C9-C14 | 118.3 |

C=C[C@@H]1CCCC[C@@H]1C(=O)OC

| bond | length (Å) |
| --- | --- |
| C1=C2 | 1.333 |
| C2-C3 | 1.499 |
| C3-C4 | 1.533 |
| C4-C5 | 1.524 |
| C5-C6 | 1.524 |
| C6-C7 | 1.524 |
| C7-C8 | 1.538 |
| C8-C9 | 1.511 |
| C9=O10 | 1.206 |
| C9-O11 | 1.346 |
| O11-C12 | 1.431 |
| C8-C3 | 1.539 |

| angle | value (degrees) |
| --- | --- |
| C1-C2-C3 | 123.9 |
| C2-C3-C4 | 111.5 |
| C2-C3-C8 | 112.0 |
| C4-C3-C8 | 112.4 |
| C3-C4-C5 | 111.7 |
| C4-C5-C6 | 111.1 |
| C5-C6-C7 | 110.5 |
| C6-C7-C8 | 111.9 |
| C7-C8-C9 | 109.0 |
| C7-C8-C3 | 110.8 |
| C9-C8-C3 | 113.8 |
| C8-C9-O10 | 126.9 |
| C8-C9-O11 | 110.4 |
| O10-C9-O11 | 122.6 |

C=C[C@@H]1CCCC[C@H]1C(C)=O

| bond | length (Å) |
| --- | --- |
| C1=C2 | 1.332 |
| C2-C3 | 1.498 |
| C3-C4 | 1.530 |
| C4-C5 | 1.523 |
| C5-C6 | 1.523 |
| C6-C7 | 1.523 |
| C7-C8 | 1.531 |
| C8-C9 | 1.521 |
| C9-C10 | 1.503 |
| C9=O11 | 1.212 |
| C8-C3 | 1.540 |

| angle | value (degrees) |
| --- | --- |
| C1-C2-C3 | 124.6 |
| C2-C3-C4 | 110.8 |
| C2-C3-C8 | 110.7 |
| C4-C3-C8 | 110.4 |
| C3-C4-C5 | 112.1 |
| C4-C5-C6 | 110.8 |
| C5-C6-C7 | 110.7 |
| C6-C7-C8 | 111.6 |
| C7-C8-C9 | 109.6 |
| C7-C8-C3 | 111.1 |
| C9-C8-C3 | 109.4 |
| C8-C9-C10 | 117.3 |
| C8-C9-O11 | 120.5 |
| C10-C9-O11 | 122.2 |

C=C[C@@H]1CCCC[C@@H]1C(C)C

| bond | length (Å) |
| --- | --- |
| C1=C2 | 1.333 |
| C2-C3 | 1.501 |
| C3-C4 | 1.537 |
| C4-C5 | 1.523 |
| C5-C6 | 1.522 |
| C6-C7 | 1.526 |
| C7-C8 | 1.532 |
| C8-C9 | 1.537 |
| C9-C10 | 1.527 |
| C9-C11 | 1.526 |
| C8-C3 | 1.545 |

| angle | value (degrees) |
| --- | --- |
| C1-C2-C3 | 124.0 |
| C2-C3-C4 | 111.2 |
| C2-C3-C8 | 112.5 |
| C4-C3-C8 | 110.3 |
| C3-C4-C5 | 112.7 |
| C4-C5-C6 | 110.2 |
| C5-C6-C7 | 111.5 |
| C6-C7-C8 | 112.2 |
| C7-C8-C9 | 112.7 |
| C7-C8-C3 | 110.7 |
| C9-C8-C3 | 112.6 |
| C8-C9-C10 | 112.0 |
| C8-C9-C11 | 111.6 |
| C10-C9-C11 | 109.2 |